Electron affinities of radicals, computed (isolated molecules, 298.15 K, from a machine-learned potential, ±0.6 kcal/mol):

radical: anion; electron affinity (kcal/mol)
- [CH2]C(=O)Nc1ncc(C(C)(C)C)cn1: [CH2-]C(=O)Nc1ncc(C(C)(C)C)cn1; 43.7
- CC(=O)[N]c1ncc(C(C)(C)C)cn1: CC(=O)[N-]c1ncc(C(C)(C)C)cn1; 67.4
- COc1cccc(C=C[CH]C(=O)O)c1: COc1cccc(C=C[CH-]C(=O)O)c1; 47.2
- COc1cccc(C=CCC([O])=O)c1: COc1cccc(C=CCC(=O)[O-])c1; 87.8
- [NH]Cc1cnc([N+](=O)[O-])nc1: [NH-]Cc1cnc([N+](=O)[O-])nc1; 44.6
- COC1CCC(=O)[C](C(=O)O)C1: COC1CCC(=O)[C-](C(=O)O)C1; 70.5
- COC1CCC(=O)C(C([O])=O)C1: COC1CCC(=O)C(C(=O)[O-])C1; 91.2
- CSC(C)(C)[CH]C(N)=O: CSC(C)(C)[CH-]C(N)=O; 42.4
- CSC(C)(C)CC([NH])=O: CSC(C)(C)CC([NH-])=O; 66.1
- [CH2]C(=O)Oc1cccc(C(C)C)c1: [CH2-]C(=O)Oc1cccc(C(C)C)c1; 50.4